Proton affinities (calculated, gas phase, 298.15 K, machine-learned potential, ±3 kJ/mol)

CN(C)c1cc(Cc2ccccc2)[nH]n1

{"ion_formed": "CN(C)c1cc(Cc2ccccc2)[nH][nH+]1", "atom": "N", "proton_affinity_kj_per_mol": 975.7}
{"ion_formed": "C[NH+](C)c1cc(Cc2ccccc2)[nH]n1", "atom": "N", "proton_affinity_kj_per_mol": 959.6}

CN(C)c1cc(Cc2ccccc2)n[nH]1

{"ion_formed": "CN(C)c1cc(Cc2ccccc2)[nH+][nH]1", "atom": "N", "proton_affinity_kj_per_mol": 984.0}
{"ion_formed": "C[NH+](C)c1cc(Cc2ccccc2)n[nH]1", "atom": "N", "proton_affinity_kj_per_mol": 898.5}

CN(C)c1cc(O)[nH]n1

{"ion_formed": "CN(C)c1cc(O)[nH][nH+]1", "atom": "N", "proton_affinity_kj_per_mol": 964.7}
{"ion_formed": "C[NH+](C)c1cc(O)[nH]n1", "atom": "N", "proton_affinity_kj_per_mol": 942.3}
{"ion_formed": "CN(C)c1cc([OH2+])[nH]n1", "atom": "O", "proton_affinity_kj_per_mol": 701.8}